## Computed bonds broken and formed (isolated molecules, 298.15 K, bond dissociation enthalpies in kcal/mol, ±0.5 kcal/mol)

C#CCc1ccc(CC#N)[nH]1 + S (hydrogen sulfide) → N#CCS + C#CCc1ccc[nH]1; broken C-C in C#CCc1ccc(CC#N)[nH]1 103.0, S-H in S (hydrogen sulfide) 90.9; formed C-S in N#CCS 64.4, C-H in C#CCc1ccc[nH]1 119.9; ΔH 193.9 - 184.3 = 9.6 kcal/mol

C#Cc1ccc(C(C)(C)C)[nH]1 + [H][H] (hydrogen) → CC(C)(C)c1ccc[nH]1 + C#C (acetylene); broken C-C in C#Cc1ccc(C(C)(C)C)[nH]1 148.2, H-H in [H][H] (hydrogen) 104.1; formed C-H in CC(C)(C)c1ccc[nH]1 119.5, C-H in C#C (acetylene) 133.2; ΔH 252.3 - 252.7 = -0.4 kcal/mol

C#Cc1ccc(C)[nH]1 + ClCl (chlorine) → C#Cc1ccc(Cl)[nH]1 + CCl (chloromethane); broken C-C in C#Cc1ccc(C)[nH]1 111.4, Cl-Cl in ClCl (chlorine) 57.8; formed C-Cl in C#Cc1ccc(Cl)[nH]1 101.3, C-Cl in CCl (chloromethane) 83.6; ΔH 169.2 - 184.9 = -15.7 kcal/mol